# Vibrations (computed, isolated molecules, harmonic)

## O=C([C@@H]1Cc2[nH]nnc2N1)[C@H]1CCCCc2ccccc21, C16H18N4O

Frequencies (harmonic, cm-1): 24, 36, 49, 69, 90, 134, 141, 175, 194, 229, 254, 273, 306, 328, 341, 354, 364, 406, 450, 459, 518, 534, 547, 568, 588, 627, 637, 680, 700, 715, 732, 762, 766, 777, 778, 799, 807, 835, 874, 886, 904, 928, 948, 957, 965, 992, 1000, 1004, 1023, 1041, 1044, 1066, 1083, 1090, 1124, 1130, 1162, 1167, 1178, 1179, 1189, 1207, 1220, 1227, 1237, 1253, 1277, 1283, 1300, 1309, 1317, 1328, 1336, 1366, 1375, 1376, 1383, 1399, 1406, 1409, 1444, 1479, 1486, 1493, 1498, 1500, 1505, 1530, 1558, 1627, 1642, 1651, 1756, 3001, 3011, 3028, 3032, 3038, 3042, 3067, 3073, 3083, 3087, 3095, 3113, 3163, 3174, 3191, 3206, 3500, 3678
Zero-point energy: 854 kJ/mol
Entropy at 298.15 K (vibrations below 60 cm^-1 counted as 60): 547.8 J/(mol K)
Rotational constants (GHz): 0.538, 0.215, 0.178

## O=C([C@@H]1Cc2ccccc2O1)[C@@]1(C[C@@H]2CCSS2)CCNCN1, C17H22N2O2S2

Frequencies (harmonic, cm-1): 22, 30, 32, 42, 60, 74, 104, 116, 130, 158, 203, 211, 219, 242, 257, 270, 291, 336, 343, 389, 394, 422, 425, 450, 451, 486, 510, 520, 537, 541, 563, 586, 611, 612, 630, 701, 715, 724, 741, 763, 772, 800, 815, 822, 838, 851, 864, 868, 886, 910, 929, 946, 967, 972, 985, 992, 1010, 1013, 1032, 1037, 1040, 1055, 1069, 1098, 1120, 1124, 1143, 1150, 1169, 1170, 1182, 1186, 1194, 1203, 1219, 1238, 1248, 1255, 1266, 1271, 1297, 1302, 1316, 1324, 1349, 1352, 1354, 1360, 1364, 1370, 1379, 1393, 1402, 1463, 1465, 1478, 1480, 1494, 1497, 1500, 1501, 1503, 1511, 1523, 1646, 1662, 1740, 2964, 3036, 3042, 3048, 3052, 3059, 3066, 3080, 3085, 3094, 3099, 3100, 3109, 3112, 3116, 3125, 3185, 3192, 3204, 3212, 3499, 3571
Zero-point energy: 985 kJ/mol
Entropy at 298.15 K (vibrations below 60 cm^-1 counted as 60): 620.0 J/(mol K)
Rotational constants (GHz): 0.334, 0.164, 0.138

## O=C([C@@H]1Cc2ccccc2O1)[C@@]1(C[C@H]2CCSS2)CCNCN1, C17H22N2O2S2

Frequencies (harmonic, cm-1): 15, 26, 34, 41, 49, 75, 98, 116, 126, 159, 186, 194, 222, 243, 254, 274, 309, 337, 346, 383, 403, 412, 423, 430, 437, 476, 517, 523, 539, 545, 573, 585, 611, 626, 638, 702, 716, 723, 745, 764, 776, 780, 805, 812, 819, 856, 864, 869, 886, 917, 947, 949, 980, 982, 990, 992, 1006, 1011, 1036, 1039, 1049, 1070, 1104, 1106, 1119, 1120, 1151, 1152, 1169, 1171, 1177, 1184, 1191, 1200, 1218, 1229, 1247, 1252, 1262, 1271, 1294, 1314, 1318, 1324, 1325, 1330, 1349, 1354, 1361, 1367, 1382, 1397, 1432, 1466, 1468, 1473, 1484, 1491, 1497, 1500, 1502, 1515, 1522, 1524, 1646, 1661, 1748, 2842, 2980, 3033, 3044, 3062, 3064, 3064, 3087, 3091, 3094, 3097, 3099, 3112, 3116, 3121, 3129, 3184, 3192, 3204, 3212, 3534, 3584
Zero-point energy: 985 kJ/mol
Entropy at 298.15 K (vibrations below 60 cm^-1 counted as 60): 621.7 J/(mol K)
Rotational constants (GHz): 0.337, 0.158, 0.132

## O=C([C@@H]1Cc2ccccc2O1)[C@]1(C[C@H]2CCSS2)CCNCN1, C17H22N2O2S2

Frequencies (harmonic, cm-1): 24, 33, 40, 56, 61, 80, 94, 119, 125, 157, 196, 209, 246, 264, 271, 294, 311, 340, 357, 383, 395, 414, 424, 426, 464, 495, 501, 522, 526, 543, 560, 585, 607, 620, 646, 691, 702, 707, 726, 764, 783, 813, 826, 836, 846, 864, 871, 875, 894, 902, 939, 947, 979, 984, 988, 992, 1004, 1013, 1035, 1038, 1043, 1054, 1069, 1086, 1115, 1119, 1152, 1158, 1167, 1168, 1176, 1181, 1188, 1192, 1206, 1242, 1249, 1262, 1272, 1283, 1292, 1295, 1320, 1329, 1334, 1344, 1353, 1359, 1370, 1372, 1382, 1397, 1407, 1465, 1468, 1475, 1484, 1491, 1494, 1499, 1501, 1504, 1514, 1519, 1645, 1662, 1752, 2949, 3022, 3038, 3043, 3047, 3057, 3058, 3076, 3080, 3089, 3099, 3101, 3102, 3110, 3124, 3128, 3184, 3193, 3206, 3216, 3502, 3532
Zero-point energy: 986 kJ/mol
Entropy at 298.15 K (vibrations below 60 cm^-1 counted as 60): 616.9 J/(mol K)
Rotational constants (GHz): 0.255, 0.237, 0.146